**Proton affinities of C=NOC(=O)CN(C)C, computed (gas phase, 298.15 K, ±2 kJ/mol)**

ion formed,atom,proton affinity (kJ/mol)
C=NOC(=O)C[NH+](C)C,N,963
C=[NH+]OC(=O)CN(C)C,N,855